**Reaction energies (calculated, isolated molecules, 298.15 K, from a machine-learned potential, ±0.03 eV)**

| reaction | reaction enthalpy (eV) | Gibbs energy of reaction (eV) | log10 K |
| --- | --- | --- | --- |
| CC(C)CC(F)(F)F + fluoromethane, CF -> CC(CF)CC(F)(F)F + methane, C | -0.247 | -0.193 | 3.3 |
| CCCC(F)(F)F + CCF -> CC(CF)CC(F)(F)F + methane, C | -0.106 | 0.004 | -0.1 |
| CC(CC(F)(F)F)C(F)Cl + hydrogen chloride, Cl -> CC(CF)CC(F)(F)F + chlorine, ClCl | 1.337 | 1.296 | -21.9 |
| CC(CF)C(Cl)C(F)(F)F + hydrogen chloride, Cl -> CC(CF)CC(F)(F)F + chlorine, ClCl | 1.097 | 1.060 | -17.9 |